**Calculated electron affinities of radicals (gas phase, 298.15 K, from a machine-learned potential, ±0.02 eV)**

radical,anion,electron affinity (eV)
C[C](CC=O)C(=O)O,C[C-](CC=O)C(=O)O,2.012
[O]N=C(Cl)CC(F)F,[O-]N=C(Cl)CC(F)F,2.381
CC([CH]C=O)C(=O)O,CC([CH-]C=O)C(=O)O,2.931
CC(CC=O)C([O])=O,CC(CC=O)C(=O)[O-],3.715